Enthalpies of isomers of C8H10O2S (computed, isolated molecules, 298.15 K, ±2 kJ/mol):

isomer: ΔH relative to the lowest isomer listed (kJ/mol)
- CO[C@H](C=O)Cc1cccs1: 0.0
- O[C@H](C[C@@H]1CO1)c1cccs1: 41.0
- CC#C[C@H](O)/C=C/C(=O)SC: 109.1